Vibrations, computed (isolated molecules, harmonic)

O=C(O)[C@H](NS)C1CC1, C5H9NO2S

Harmonic vibrations (cm^-1): 52, 90, 100, 150, 159, 251, 291, 335, 375, 413, 505, 598, 644, 678, 744, 785, 832, 879, 896, 935, 956, 1009, 1021, 1057, 1082, 1136, 1140, 1159, 1182, 1204, 1222, 1281, 1301, 1396, 1420, 1458, 1478, 1518, 1814, 2588, 3077, 3147, 3151, 3158, 3234, 3246, 3554, 3758
Zero-point energy: 89.3 kcal/mol
Entropy at 298.15 K (vibrations below 60 cm^-1 counted as 60): 408.6 J/(mol K)
Rotational constants (GHz): 1.676, 1.113, 0.750

C=C[C@H](F)N/C=C/Cc1ccccc1, C12H14FN

Harmonic vibrations (cm^-1): 21, 24, 41, 71, 82, 141, 163, 239, 250, 289, 298, 345, 412, 414, 464, 520, 540, 585, 596, 628, 690, 705, 711, 755, 798, 845, 861, 908, 920, 938, 961, 967, 989, 995, 1005, 1017, 1018, 1050, 1096, 1099, 1125, 1169, 1174, 1198, 1221, 1224, 1237, 1279, 1313, 1317, 1336, 1343, 1369, 1372, 1388, 1453, 1478, 1489, 1517, 1532, 1632, 1653, 1702, 1738, 3024, 3063, 3065, 3143, 3163, 3163, 3168, 3174, 3184, 3185, 3194, 3206, 3260, 3570
Zero-point energy: 146.2 kcal/mol
Entropy at 298.15 K (vibrations below 60 cm^-1 counted as 60): 489.8 J/(mol K)
Rotational constants (GHz): 1.808, 0.243, 0.222

CS[C@H](F)CNC(C)=O, C5H10FNOS

Harmonic vibrations (cm^-1): 24, 44, 56, 73, 78, 153, 174, 253, 282, 314, 404, 448, 466, 486, 625, 653, 742, 819, 858, 921, 982, 987, 1009, 1059, 1069, 1104, 1154, 1256, 1280, 1317, 1354, 1366, 1407, 1414, 1466, 1478, 1481, 1494, 1495, 1552, 1749, 3054, 3060, 3078, 3094, 3144, 3145, 3148, 3152, 3157, 3663
Zero-point energy: 95.8 kcal/mol
Entropy at 298.15 K (vibrations below 60 cm^-1 counted as 60): 449.5 J/(mol K)
Rotational constants (GHz): 3.085, 0.624, 0.602

C#C[C@H]1[C@H]2OCNC[C@H]2[C@H](N)[C@@]1(Cl)C(=C)N(C)C, C13H20ClN3O

Harmonic vibrations (cm^-1): 46, 63, 97, 110, 128, 139, 144, 176, 200, 226, 241, 243, 259, 272, 282, 285, 298, 321, 352, 384, 405, 415, 435, 455, 478, 534, 560, 581, 596, 634, 636, 654, 698, 713, 718, 775, 807, 820, 831, 861, 872, 905, 912, 956, 968, 1009, 1024, 1030, 1044, 1070, 1082, 1086, 1095, 1122, 1125, 1164, 1172, 1194, 1204, 1219, 1239, 1271, 1281, 1283, 1298, 1312, 1324, 1336, 1362, 1373, 1381, 1394, 1400, 1418, 1438, 1442, 1454, 1486, 1487, 1495, 1498, 1500, 1508, 1513, 1535, 1652, 1670, 2177, 2971, 3004, 3010, 3011, 3033, 3053, 3076, 3082, 3084, 3091, 3114, 3131, 3136, 3180, 3201, 3284, 3464, 3494, 3531, 3576
Zero-point energy: 203.3 kcal/mol
Entropy at 298.15 K (vibrations below 60 cm^-1 counted as 60): 553.8 J/(mol K)
Rotational constants (GHz): 0.654, 0.313, 0.270

C#C[C@H]1[C@H]2OCNC[C@@H]2[C@H](N)[C@@]1(Cl)C(=C)N(C)C, C13H20ClN3O

Harmonic vibrations (cm^-1): 51, 60, 69, 99, 116, 129, 149, 184, 205, 230, 236, 251, 266, 273, 302, 313, 332, 339, 349, 363, 386, 402, 416, 448, 457, 491, 543, 580, 594, 641, 649, 658, 693, 724, 740, 749, 796, 828, 839, 871, 897, 912, 936, 957, 966, 985, 1010, 1023, 1034, 1058, 1073, 1117, 1122, 1127, 1140, 1175, 1184, 1186, 1214, 1218, 1230, 1241, 1252, 1262, 1299, 1318, 1328, 1337, 1352, 1360, 1390, 1396, 1413, 1431, 1436, 1439, 1447, 1476, 1490, 1491, 1505, 1505, 1507, 1514, 1532, 1664, 1672, 2172, 2968, 2976, 3001, 3013, 3036, 3048, 3081, 3084, 3091, 3091, 3119, 3136, 3144, 3167, 3179, 3266, 3461, 3509, 3526, 3600
Zero-point energy: 203.2 kcal/mol
Entropy at 298.15 K (vibrations below 60 cm^-1 counted as 60): 558.0 J/(mol K)
Rotational constants (GHz): 0.665, 0.293, 0.260

CC1(C)CC[C@H](C(C)(C)C(F)(F)SCBr)S1, C11H19BrF2S2

Harmonic vibrations (cm^-1): 20, 27, 43, 55, 82, 110, 161, 178, 191, 215, 218, 240, 248, 258, 271, 285, 290, 312, 329, 335, 346, 375, 385, 401, 409, 444, 492, 527, 547, 594, 603, 611, 682, 722, 748, 804, 823, 861, 906, 949, 960, 966, 971, 989, 1004, 1012, 1036, 1046, 1076, 1091, 1113, 1135, 1150, 1164, 1196, 1220, 1240, 1247, 1262, 1263, 1278, 1303, 1337, 1361, 1387, 1403, 1405, 1422, 1427, 1441, 1480, 1485, 1492, 1497, 1498, 1500, 1505, 1512, 1515, 1523, 3024, 3028, 3032, 3036, 3046, 3058, 3068, 3082, 3100, 3105, 3117, 3117, 3124, 3125, 3126, 3137, 3140, 3146, 3194
Zero-point energy: 179.9 kcal/mol
Entropy at 298.15 K (vibrations below 60 cm^-1 counted as 60): 584.1 J/(mol K)
Rotational constants (GHz): 0.923, 0.139, 0.136